Isomers (computed, gas phase, 298.15 K):

C5H6O3 (±0.8 kJ/mol)

| isomer | ΔH relative to the lowest isomer listed (kJ/mol) |
| --- | --- |
| O=C[C@H]1O[C@H]1[C@H]1CO1 | 5 |
| O=C[C@H]1O[C@@H]1[C@H]1CO1 | 2 |
| O=C[C@H]1O[C@H]1[C@@H]1CO1 | 5 |
| O=C[C@H]1O[C@@H]1[C@@H]1CO1 | 0 |

C12H11F3O2 (±1.1 kJ/mol)

| isomer | ΔH relative to the lowest isomer listed (kJ/mol) |
| --- | --- |
| O=C1O[C@H](Cc2ccccc2)C[C@H]1C(F)(F)F | 0 |
| O=C1O[C@H](Cc2ccccc2)C[C@@H]1C(F)(F)F | 6 |

C4H9FN2O2 (±1.7 kJ/mol)

| isomer | ΔH relative to the lowest isomer listed (kJ/mol) |
| --- | --- |
| CC(=O)NC[C@](N)(O)F | 0 |
| N[C@H](O)C(=O)NCCF | 69 |
| NCCOC(=O)[C@H](N)F | 101 |
| NCN[C@H](CF)C(=O)O | 100 |
| COCNC(=O)[C@H](N)F | 119 |
| NCCNC(=O)OCF | 68 |
| CN(C)N(CF)C(=O)O | 163 |
| N[C@H](CO)C(=O)NCF | 80 |
| N[C@H](F)C(=O)NCCO | 82 |
| NC[C@H](CCF)[N+](=O)[O-] | 373 |
| NC[C@H](N)C(=O)OCF | 107 |
| COCNC(=O)NCF | 96 |

C14H16O2 (±1.1 kJ/mol)

| isomer | ΔH relative to the lowest isomer listed (kJ/mol) |
| --- | --- |
| C=C(CO/C=C\CC(C)=O)c1ccccc1 | 0 |
| C=C(CO/C=C/CC(C)=O)c1ccccc1 | 5 |